# Computed conformers of N#CCS(=O)(=O)NCS (isolated molecules, atoms numbered as in the SMILES, hydrogens last, from a machine-learned potential, ±0.4 kJ/mol)

conformer	shape	energy above the lowest (kJ/mol)
1	C2-C3-S4-O5 164°; C3-S4-N7-C8 78°; S4-N7-C8-S9 -74°; N7-C8-S9-H15 -67°	0.00
2	C2-C3-S4-O5 -168°; C3-S4-N7-C8 103°; S4-N7-C8-S9 83°; N7-C8-S9-H15 -70°	1.29
3	C2-C3-S4-O5 168°; C3-S4-N7-C8 -93°; S4-N7-C8-S9 130°; N7-C8-S9-H15 -77°	3.70
4	C2-C3-S4-O5 165°; C3-S4-N7-C8 66°; S4-N7-C8-S9 162°; N7-C8-S9-H15 -66°	9.15
5	C2-C3-S4-O5 57°; C3-S4-N7-C8 -101°; S4-N7-C8-S9 177°; N7-C8-S9-H15 -65°	12.81